Heats of reaction (calculated, gas phase, 298.15 K, machine-learned potential, ±0.7 kcal/mol)

| reaction | type | reaction enthalpy (kcal/mol) |
| --- | --- | --- |
| CC(C)C1CC(=O)N([N+](=O)[O-])C1 = O=C1CC(C2CC2)CN1[N+](=O)[O-] + [H][H] | reverse of the opening of the three-membered ring with hydrogen | 37.8 |
| CCCC1CC(=O)N([N+](=O)[O-])C1 = O=C1CC(C2CC2)CN1[N+](=O)[O-] + [H][H] | reverse of the opening of the three-membered ring with hydrogen | 36.1 |
| O=C1CC(C2CC2Cl)CN1[N+](=O)[O-] + Cl = O=C1CC(C2CC2)CN1[N+](=O)[O-] + ClCl | reverse of the chlorination of a saturated carbon | 27.5 |
| O=C1CC(C2(Cl)CC2)CN1[N+](=O)[O-] + Cl = O=C1CC(C2CC2)CN1[N+](=O)[O-] + ClCl | reverse of the chlorination of a saturated carbon | 29.4 |